Tautomers, computed (isolated molecules, 298.15 K, ±0.5 kcal/mol)

tautomer A: tautomer B | ΔH (A to B) (kcal/mol) | ΔG (A to B) (kcal/mol)
NCCC=CC(=O)CCO: NCC=CCC(O)=CCO | 12.7 | 12.6
NCCC=CC(=O)CCO: NCC=CC=C(O)CCO | 8.7 | 8.7
NCCC=CC(=O)CCO: NCC=CCC(=O)CCO | 2.4 | 2.0
NCCC=CC(=O)CCO: NCCC=CC(O)=CCO | 8.5 | 8.7
CSN1CCC(Cl)CC1=O: CSN1CCC(Cl)C=C1O | 16.3 | 16.4
C#Cc1cc2cccc(C(=O)OC)c2[nH]1: C#CC1=CC2=CC=CC(C(=O)OC)C2=N1 | 43.9 | 43.0
Nc1ncc(C(F)(F)F)cn1: N=c1ncc(C(F)(F)F)c[nH]1 | 17.0 | 17.0
Nc1ccc2cc(O)oc2c1: Nc1ccc2c(c1)OC(=O)C2 | -15.3 | -15.0
CC(=O)OOCc1ccc(N)cc1: C=C(O)OOCc1ccc(N)cc1 | 22.9 | 23.5